# Reaction enthalpies from bond strengths, computed (gas phase, 298.15 K, bond dissociation enthalpies in kJ/mol, ±2 kJ/mol)

C#CC1OC1CC=C + ClCl -> C=CCl + C#CC1OC1CCl: ΔH -82.2 kJ/mol
  broken: C-C in C#CC1OC1CC=C 411.9, Cl-Cl in ClCl 242.0
  formed: C-Cl in C=CCl 396.0, C-Cl in C#CC1OC1CCl 340.1